Enthalpies of homolysis, calculated (gas phase, 298.15 K, ±0.019 eV):

**Nc1csc(O)n1**

bond: radicals formed; enthalpy of homolysis (eV)
C-O: Nc1cs[c]n1 + [OH] (hydroxyl radical); 4.918
C-H: Nc1[c]sc(O)n1 + [H] (hydrogen atom); 4.867
C-N: [NH2] (amino radical) + Oc1n[c]cs1; 4.649
N-H: [NH]c1csc(O)n1 + [H] (hydrogen atom); 3.740
O-H: Nc1csc([O])n1 + [H] (hydrogen atom); 3.082

**Nc1csc(S)n1**

C-H: Nc1[c]sc(S)n1 + [H] (hydrogen atom); 4.852
C-N: [NH2] (amino radical) + Sc1n[c]cs1; 4.647
N-H: [NH]c1csc(S)n1 + [H] (hydrogen atom); 3.800
C-S: Nc1cs[c]n1 + [SH] (sulfanyl radical); 3.778
S-H: Nc1csc([S])n1 + [H] (hydrogen atom); 3.252

**Nc1cscn1**

C-H: Nc1[c]scn1 + [H] (hydrogen atom); 5.040
C-H: Nc1cs[c]n1 + [H] (hydrogen atom); 4.861
C-N: [NH2] (amino radical) + [c]1cscn1; 4.647
N-H: [NH]c1cscn1 + [H] (hydrogen atom); 3.872

**Nc1nc(Br)cs1**

C-H: Nc1nc(Br)[c]s1 + [H] (hydrogen atom); 5.209
C-N: [NH2] (amino radical) + Brc1cs[c]n1; 4.636
N-H: [NH]c1nc(Br)cs1 + [H] (hydrogen atom); 3.789
C-Br: Nc1n[c]cs1 + [Br] (bromine atom); 3.561